**Computed conformers (isolated molecules, atoms numbered as in the SMILES, hydrogens last, from a machine-learned potential, ±0.4 kJ/mol)**

**C[P@@](CB(O)O)c1nnno1**

| conformer | shape | ΔE (kJ/mol) |
| --- | --- | --- |
| 1 | C1-P2-C3-B4 45°; P2-C3-B4-O5 -94°; C3-B4-O5-H17 179°; C3-B4-O6-H18 1°; C1-P2-C7-N8 36° | 0.0 |
| 2 | C1-P2-C3-B4 68°; P2-C3-B4-O5 -45°; C3-B4-O5-H17 180°; C3-B4-O6-H18 -179°; C1-P2-C7-N8 -130° | 12.8 |
| 3 | C1-P2-C3-B4 -77°; P2-C3-B4-O5 141°; C3-B4-O5-H17 1°; C3-B4-O6-H18 0°; C1-P2-C7-N8 -130° | 14.0 |
| 4 | C1-P2-C3-B4 35°; P2-C3-B4-O5 66°; C3-B4-O5-H17 -179°; C3-B4-O6-H18 179°; C1-P2-C7-N8 -162° | 16.6 |
| 5 | C1-P2-C3-B4 159°; P2-C3-B4-O5 81°; C3-B4-O5-H17 -176°; C3-B4-O6-H18 175°; C1-P2-C7-N8 159° | 19.8 |

**NN[C@@H]1[C@H](F)CCOC[C@H]1Cl**

| conformer | shape | ΔE (kJ/mol) |
| --- | --- | --- |
| 1 | H12-N1-N2-C3 88°; N1-N2-C3-C4 -77° | 0.0 |
| 2 | H12-N1-N2-C3 153°; N1-N2-C3-C4 -73° | 2.4 |
| 3 | H12-N1-N2-C3 -159°; N1-N2-C3-C4 -81° | 3.2 |
| 4 | H12-N1-N2-C3 -153°; N1-N2-C3-C4 70° | 5.3 |
| 5 | H12-N1-N2-C3 86°; N1-N2-C3-C4 -164° | 6.1 |

**NN[C@H]1[C@H](Cl)COCC[C@@H]1F**

| conformer | shape | ΔE (kJ/mol) |
| --- | --- | --- |
| 1 | H12-N1-N2-C3 -32°; N1-N2-C3-C4 72° | 0.0 |
| 2 | H12-N1-N2-C3 147°; N1-N2-C3-C4 70° | 0.9 |
| 3 | H12-N1-N2-C3 144°; N1-N2-C3-C4 -66° | 1.9 |
| 4 | H12-N1-N2-C3 -82°; N1-N2-C3-C4 93° | 7.0 |
| 5 | H12-N1-N2-C3 -34°; N1-N2-C3-C4 -67° | 11.5 |

**Sc1cccc(/C=C/Cc2ccccc2)c1**

| conformer | shape | ΔE (kJ/mol) |
| --- | --- | --- |
| 1 | H17-S1-C2-C3 -1°; C5-C6-C7-C8 162°; C7-C8-C9-C10 -1°; C8-C9-C10-C11 92° | 0.0 |
| 2 | H17-S1-C2-C3 5°; C5-C6-C7-C8 -18°; C7-C8-C9-C10 -1°; C8-C9-C10-C11 -88° | 0.1 |
| 3 | H17-S1-C2-C3 -172°; C5-C6-C7-C8 160°; C7-C8-C9-C10 -2°; C8-C9-C10-C11 -88° | 0.2 |
| 4 | H17-S1-C2-C3 -3°; C5-C6-C7-C8 165°; C7-C8-C9-C10 119°; C8-C9-C10-C11 119° | 0.6 |
| 5 | H17-S1-C2-C3 -176°; C5-C6-C7-C8 -12°; C7-C8-C9-C10 117°; C8-C9-C10-C11 121° | 0.6 |

**Sc1cccc(/C=C\Cc2ccccc2)c1**

| conformer | shape | ΔE (kJ/mol) |
| --- | --- | --- |
| 1 | H17-S1-C2-C3 -177°; C5-C6-C7-C8 145°; C7-C8-C9-C10 104°; C8-C9-C10-C11 -23° | 0.0 |
| 2 | H17-S1-C2-C3 -175°; C5-C6-C7-C8 141°; C7-C8-C9-C10 95°; C8-C9-C10-C11 27° | 0.5 |
| 3 | H17-S1-C2-C3 -180°; C5-C6-C7-C8 137°; C7-C8-C9-C10 100°; C8-C9-C10-C11 42° | 1.0 |
| 4 | H17-S1-C2-C3 9°; C5-C6-C7-C8 136°; C7-C8-C9-C10 -126°; C8-C9-C10-C11 -110° | 3.9 |
| 5 | H17-S1-C2-C3 177°; C5-C6-C7-C8 -134°; C7-C8-C9-C10 121°; C8-C9-C10-C11 107° | 4.2 |

**N[C@@]1(Cc2nnc[nH]2)C[C@@H]2CCCN[C@@H]2C[C@@H]1CS(N)(=O)=O**

| conformer | shape | ΔE (kJ/mol) |
| --- | --- | --- |
| 1 | H23-N1-C2-C3 -82°; N1-C2-C3-C4 50°; C2-C3-C4-N5 105°; C16-C17-C18-S19 61°; C17-C18-S19-N20 166°; hydrogen bond N14-H···O21 2.27 Å | 0.0 |
| 2 | H23-N1-C2-C3 94°; N1-C2-C3-C4 -46°; C2-C3-C4-N5 -122°; C16-C17-C18-S19 79°; C17-C18-S19-N20 176° | 5.1 |
| 3 | H23-N1-C2-C3 -87°; N1-C2-C3-C4 56°; C2-C3-C4-N5 106°; C16-C17-C18-S19 96°; C17-C18-S19-N20 -179° | 6.0 |
| 4 | H23-N1-C2-C3 69°; N1-C2-C3-C4 62°; C2-C3-C4-N5 135°; C16-C17-C18-S19 64°; C17-C18-S19-N20 169°; hydrogen bond N8-H···N1 2.16 Å | 14.5 |
| 5 | H23-N1-C2-C3 73°; N1-C2-C3-C4 -177°; C2-C3-C4-N5 94°; C16-C17-C18-S19 83°; C17-C18-S19-N20 67° | 14.7 |